Reaction enthalpies from bond strengths (calculated, isolated molecules, 298.15 K, bond dissociation enthalpies in kJ/mol, ±1.9 kJ/mol)

CS(=O)(=O)C(O)Cl + hydrogen ([H][H]) -> hydrogen chloride (Cl) + CS(=O)(=O)CO: ΔH -69.6 kJ/mol
  broken: Cl-C in CS(=O)(=O)C(O)Cl 318.9, H-H in hydrogen ([H][H]) 435.4
  formed: Cl-H in hydrogen chloride (Cl) 431.1, C-H in CS(=O)(=O)CO 392.8

CSC(O)Cl + hydrogen fluoride (F) -> CSC(O)F + hydrogen chloride (Cl): ΔH -1.9 kJ/mol
  broken: C-Cl in CSC(O)Cl 328.3, F-H in hydrogen fluoride (F) 570.3
  formed: C-F in CSC(O)F 469.4, Cl-H in hydrogen chloride (Cl) 431.1

N#Cc1ccc(C(O)Cl)cc1 + water (O) -> N#Cc1ccc(O)cc1 + OCCl: ΔH 40.8 kJ/mol
  broken: C-C in N#Cc1ccc(C(O)Cl)cc1 414.5, O-H in water (O) 496.4
  formed: C-O in N#Cc1ccc(O)cc1 470.7, C-H in OCCl 399.4

NC(=O)C(O)Cl + chloromethane (CCl) -> CNC(=O)C(O)Cl + hydrogen chloride (Cl): ΔH -11.1 kJ/mol
  broken: N-H in NC(=O)C(O)Cl 480.1, C-Cl in chloromethane (CCl) 349.7
  formed: N-C in CNC(=O)C(O)Cl 409.8, H-Cl in hydrogen chloride (Cl) 431.1